Electron affinities of radicals (calculated, isolated molecules, 298.15 K, from a machine-learned potential, ±0.02 eV)

| radical | anion | electron affinity (eV) |
| --- | --- | --- |
| [O]C(=O)c1ccsn1 | O=C([O-])c1ccsn1 | 3.750 |
| [O]C(=O)c1cnsc1 | O=C([O-])c1cnsc1 | 3.908 |
| [O]C(=O)c1conn1 | O=C([O-])c1conn1 | 4.108 |
| [O]C(=O)c1cncnn1 | O=C([O-])c1cncnn1 | 4.147 |
| [O]C(=O)c1cnncn1 | O=C([O-])c1cnncn1 | 4.254 |
| [O]C(=O)c1cnn[nH]1 | O=C([O-])c1cnn[nH]1 | 4.351 |